**Conformers (calculated, gas phase, atoms numbered as in the SMILES, hydrogens last, ±0.004 eV)**

OB(O)/C=C\C=C/B(O)O

{"conformer": "1", "shape": "H11-O1-B2-O3 0°; O1-B2-O3-H12 180°; O1-B2-C4-C5 -2°; C4-C5-C6-C7 -179°; C6-C7-B8-O9 2°", "relative_energy_ev": 0.000}
{"conformer": "2", "shape": "H11-O1-B2-O3 0°; O1-B2-O3-H12 180°; O1-B2-C4-C5 -4°; C4-C5-C6-C7 -177°; C6-C7-B8-O9 49°", "relative_energy_ev": 0.108}
{"conformer": "3", "shape": "H11-O1-B2-O3 -177°; O1-B2-O3-H12 -176°; O1-B2-C4-C5 -141°; C4-C5-C6-C7 -170°; C6-C7-B8-O9 -149°", "relative_energy_ev": 0.152}

OB(O)/C=C\C=C\B(O)O

{"conformer": "1", "shape": "H11-O1-B2-O3 -180°; O1-B2-O3-H12 0°; O1-B2-C4-C5 179°; C4-C5-C6-C7 -180°; C6-C7-B8-O9 -177°", "relative_energy_ev": 0.000}
{"conformer": "2", "shape": "H11-O1-B2-O3 -175°; O1-B2-O3-H12 0°; O1-B2-C4-C5 35°; C4-C5-C6-C7 -176°; C6-C7-B8-O9 -2°", "relative_energy_ev": 0.152}
{"conformer": "3", "shape": "H11-O1-B2-O3 -1°; O1-B2-O3-H12 173°; O1-B2-C4-C5 142°; C4-C5-C6-C7 176°; C6-C7-B8-O9 -16°", "relative_energy_ev": 0.172}
{"conformer": "4", "shape": "H11-O1-B2-O3 0°; O1-B2-O3-H12 0°; O1-B2-C4-C5 -179°; C4-C5-C6-C7 180°; C6-C7-B8-O9 -178°", "relative_energy_ev": 0.213}
{"conformer": "5", "shape": "H11-O1-B2-O3 1°; O1-B2-O3-H12 -1°; O1-B2-C4-C5 25°; C4-C5-C6-C7 43°; C6-C7-B8-O9 178°", "relative_energy_ev": 0.488}

OB(O)/C=C/C=C/C1CC1

{"conformer": "1", "shape": "H11-O1-B2-O3 180°; O1-B2-O3-H12 0°; O1-B2-C4-C5 -179°; C4-C5-C6-C7 -180°; C6-C7-C8-C9 -145°", "relative_energy_ev": 0.000}
{"conformer": "2", "shape": "H11-O1-B2-O3 0°; O1-B2-O3-H12 -180°; O1-B2-C4-C5 -180°; C4-C5-C6-C7 180°; C6-C7-C8-C9 -146°", "relative_energy_ev": 0.019}
{"conformer": "3", "shape": "H11-O1-B2-O3 180°; O1-B2-O3-H12 0°; O1-B2-C4-C5 178°; C4-C5-C6-C7 178°; C6-C7-C8-C9 28°", "relative_energy_ev": 0.072}

OB(O)/C=C/C=C\C1CC1

{"conformer": "1", "shape": "H11-O1-B2-O3 0°; O1-B2-O3-H12 -180°; O1-B2-C4-C5 0°; C4-C5-C6-C7 -179°; C6-C7-C8-C9 -146°", "relative_energy_ev": 0.000}
{"conformer": "2", "shape": "H11-O1-B2-O3 -1°; O1-B2-O3-H12 -1°; O1-B2-C4-C5 180°; C4-C5-C6-C7 179°; C6-C7-C8-C9 -147°", "relative_energy_ev": 0.116}
{"conformer": "3", "shape": "H11-O1-B2-O3 0°; O1-B2-O3-H12 0°; O1-B2-C4-C5 1°; C4-C5-C6-C7 -180°; C6-C7-C8-C9 -54°", "relative_energy_ev": 0.205}